# Geometry, computed (gas phase, Å, at the energy minimum)

## N[C@H]1CCC[C@@H]2CC[C@H]21, C8H15N

Rotational constants (GHz): 2.296, 1.661, 1.152

24
N[C@H]1CCC[C@@H]2CC[C@H]21
H 1.355 0.639 -1.843
C -1.458 0.480 1.600
H 2.523 -0.646 -1.588
H 0.344 0.489 2.849
C 1.797 0.303 0.229
C 0.478 -1.263 -1.344
H 2.550 1.093 0.239
H -2.072 -0.049 2.326
N -1.454 0.240 -1.604
H 0.775 -2.174 -0.818
H 2.153 -0.502 0.880
C 1.596 -0.214 -1.206
H -1.596 -0.087 -2.551
C -0.602 -0.347 0.617
H -0.202 -1.197 1.182
H 0.372 -1.534 -2.398
H -1.541 -1.719 -0.761
C -0.114 1.109 2.077
H -2.365 0.505 -1.251
C 0.434 0.771 0.675
H -2.060 1.227 1.082
H 0.096 1.560 -0.003
H -0.117 2.149 2.396
C -0.892 -0.834 -0.786

## N[C@H]1CCC[C@@H]2CC[C@@H]21, C8H15N

Rotational constants (GHz): 2.029, 1.842, 1.121

24
N[C@H]1CCC[C@@H]2CC[C@@H]21
H -1.653 0.078 -2.508
C -0.799 -0.467 0.796
H 3.026 -0.377 -0.577
H 1.676 1.662 -0.373
H -1.796 0.357 2.372
C 1.070 0.760 -0.474
H -0.603 -1.137 -1.810
H -2.212 -1.186 2.089
C 1.993 -0.461 -0.246
H 1.565 -1.231 1.855
H 2.433 0.316 1.755
H -0.449 -1.478 0.560
H 0.774 0.754 -2.606
C 0.415 0.450 0.898
C -0.978 -0.119 -1.675
C 1.698 -0.325 1.268
H -0.240 1.885 -1.730
H 0.156 1.315 1.513
H 1.564 -1.375 -0.655
C -1.721 -0.041 -0.344
N -1.425 -0.549 2.114
H -2.071 0.982 -0.169
H -2.602 -0.687 -0.356
C 0.179 0.875 -1.698

## N[C@H]1CCC[C@H]2CCC[C@]23CSCC[C@@H]13, C13H23NS

Rotational constants (GHz): 0.796, 0.481, 0.401

38
N[C@H]1CCC[C@H]2CCC[C@]23CSCC[C@@H]13
C -0.716 0.044 -0.530
H 0.025 -2.994 -3.151
H -2.294 -1.424 -0.271
H 0.726 1.269 -1.623
H -0.449 3.339 -1.376
C 1.474 -0.686 2.018
H 2.463 -0.591 2.479
C -0.895 0.252 2.128
C -0.936 2.451 -0.975
H -0.539 -3.327 -1.513
C -1.958 -0.721 -1.038
C -0.352 1.159 -1.547
C -0.289 -2.530 -2.217
C 1.666 -0.634 0.505
H -2.002 2.527 -1.207
H -1.315 2.976 1.130
H -0.054 -1.816 0.285
H 0.317 2.386 0.760
H -1.223 -0.792 2.168
H 1.095 -0.894 -2.368
H 0.932 1.351 2.448
H 2.553 0.648 -0.827
C -0.741 2.274 0.524
H -2.283 0.849 0.675
H 1.687 -2.287 -1.467
C 0.811 -1.655 -1.637
N 2.244 0.662 0.137
C 0.542 0.348 2.625
C 0.403 -1.008 -0.303
H -1.536 0.790 2.832
H 0.543 0.205 3.707
H 1.115 -1.687 2.272
H 2.371 -1.449 0.289
H 3.078 0.814 0.693
C -1.189 0.828 0.744
H -0.728 0.924 -2.542
S -1.774 -1.590 -2.610
H -2.769 -0.013 -1.214

## N[C@H]1CCC[C@H]2CCC[C@@]23CSCC[C@@H]13, C13H23NS

Rotational constants (GHz): 0.659, 0.564, 0.388

38
N[C@H]1CCC[C@H]2CCC[C@@]23CSCC[C@@H]13
C 2.145 0.572 1.608
H -1.762 -1.720 -2.364
H 1.011 0.882 -1.542
C 0.247 -1.747 -1.583
H -0.564 0.570 1.870
C -0.170 -1.205 -0.208
H -2.546 2.412 -0.877
H 1.852 -3.190 1.533
H -2.523 -0.238 0.595
H -1.055 -1.785 0.087
N 1.238 -2.942 0.768
H -0.778 3.192 0.414
H 3.006 -1.317 1.098
H -2.631 0.025 -1.148
C -1.269 2.342 0.892
C -2.167 0.384 -0.231
C 1.150 1.632 1.153
C 2.179 -0.691 0.756
H 1.909 0.283 2.637
C -0.631 0.284 -0.257
H 0.404 -3.508 0.875
C -0.073 0.975 -1.512
H -0.303 2.040 -1.507
S -0.756 0.355 -3.069
H 1.491 2.086 0.219
C -0.289 1.155 0.987
C -2.470 1.855 0.056
H 1.150 2.440 1.891
H 1.228 -1.365 -1.871
H -0.518 -1.940 -3.594
H 0.445 -1.291 1.834
H -3.417 1.978 0.578
H -1.562 2.674 1.887
C 0.893 -1.517 0.859
H 2.401 -0.450 -0.286
C -0.760 -1.417 -2.671
H 3.143 1.015 1.635
H 0.354 -2.828 -1.513

## N[C@H]1CCC[C@@H]2CCC[C@]23CSCC[C@H]13, C13H23NS

Rotational constants (GHz): 0.617, 0.605, 0.399

38
N[C@H]1CCC[C@@H]2CCC[C@]23CSCC[C@H]13
C -0.439 2.956 -0.924
C 1.102 -0.435 -0.170
H -1.958 1.017 2.456
C 0.830 -1.597 -2.434
H -0.930 3.345 1.179
S -0.558 -0.564 -2.964
C 0.055 -1.359 2.025
H 1.859 0.107 0.415
C 0.591 1.845 -1.121
H 2.192 -0.007 -1.988
H -2.644 0.482 0.950
H -2.226 2.597 0.275
C -0.015 0.593 -0.456
H 0.618 -0.586 2.558
H 0.025 3.940 -0.910
H 0.144 -2.266 2.627
C 1.775 -0.877 -1.482
H 0.450 -2.517 -1.990
H 0.035 -2.295 0.116
C -1.118 -0.011 -1.336
H -1.905 -1.224 2.884
H 2.597 -1.550 -1.245
H 2.639 -1.908 1.362
H -1.152 2.955 -1.748
H 1.515 2.093 -0.590
H -1.597 -0.848 -0.828
C -0.633 1.216 0.821
C -1.425 -1.003 1.930
H 1.350 -1.870 -3.351
H -1.895 0.729 -1.538
C 0.729 -1.664 0.681
H 0.204 1.359 1.512
H 0.837 1.688 -2.168
C -1.732 0.450 1.550
C -1.142 2.613 0.401
H 1.754 -3.262 1.440
H -1.883 -1.683 1.207
N 1.952 -2.458 0.857

## N[C@H]1CCC[C@@H]2CCC[C@]23CSCC[C@@H]13, C13H23NS

Rotational constants (GHz): 0.680, 0.527, 0.444

38
N[C@H]1CCC[C@@H]2CCC[C@]23CSCC[C@@H]13
H -2.531 -2.339 -0.333
H -1.921 -1.316 1.303
C -0.401 1.441 -1.355
N -1.304 2.209 -0.485
H -1.979 -0.429 -2.571
C 0.980 0.308 1.002
H 2.902 1.192 0.908
H -0.470 -1.642 3.152
H -2.512 -2.630 -2.057
H -2.269 1.992 -0.702
H 1.462 0.472 3.121
H 0.307 -2.569 1.103
C 2.313 0.499 0.301
H 2.880 -0.436 0.279
H 3.108 1.585 -1.381
H 1.700 -1.130 2.447
C -1.177 -0.527 1.404
H 1.479 -2.038 -0.100
S -0.382 -2.985 -1.164
H 2.073 0.267 -1.845
H -1.190 3.198 -0.674
C -1.845 -0.629 -1.505
H 1.182 2.673 -2.140
H 0.504 1.290 1.081
C -0.084 -0.573 0.316
H 0.228 -0.508 -1.776
H -2.657 -0.123 -0.977
H 1.037 2.737 -0.400
C 0.421 -2.028 0.165
C -1.976 -2.140 -1.246
C 1.019 2.056 -1.255
H -1.688 0.433 1.341
C 2.182 1.072 -1.117
C -0.487 -0.063 -1.080
H -0.842 0.033 3.486
C 1.051 -0.253 2.420
C -0.410 -0.634 2.743
H -0.706 1.536 -2.407